## Proton affinities of CC(=O)OCNc1cccc(-c2ccccc2)c1 (computed, isolated molecules, 298.15 K, ±0.03 eV)

ion formed: atom, proton affinity (eV)
CC(=O)OC[NH2+]c1cccc(-c2ccccc2)c1: N, 9.447
CC(=[OH+])OCNc1cccc(-c2ccccc2)c1: O, 8.939